Calculated tautomers (isolated molecules, 298.15 K, ±0.5 kcal/mol)

| tautomer A | tautomer B | ΔH (A to B) (kcal/mol) | ΔG (A to B) (kcal/mol) | B at equilibrium (%) |
| --- | --- | --- | --- | --- |
| CC(CC[N+](=O)[O-])Cc1ccccc1 | CC(CC=[N+]([O-])O)Cc1ccccc1 | 11.4 | 11.1 | <1 |
| CC(CC[N+](=O)[O-])OS(=O)(=O)O | CC(CC=[N+]([O-])O)OS(=O)(=O)O | 8.6 | 8.8 | <1 |
| CC(CC[N+](=O)[O-])OS(C)(=O)=O | CC(CC=[N+]([O-])O)OS(C)(=O)=O | 11.7 | 11.5 | <1 |
| CC(CC[N+](=O)[O-])P(C)(C)=O | CC(CC=[N+]([O-])O)P(C)(C)=O | 11.4 | 11.3 | <1 |
| CC(CC[N+](=O)[O-])S(C)(=O)=O | CC(CC=[N+]([O-])O)S(C)(=O)=O | 10.4 | 10.3 | <1 |
| CC(CC[N+](=O)[O-])[N+](=O)[O-] | CC(CC=[N+]([O-])O)=[N+]([O-])O | 21.8 | 20.8 | <1 |
| CC(CC[N+](=O)[O-])[N+](=O)[O-] | CC(CC=[N+]([O-])O)[N+](=O)[O-] | 10.0 | 9.8 | <1 |
| CC(CC[N+](=O)[O-])[N+](=O)[O-] | CC(CC[N+](=O)[O-])=[N+]([O-])O | 10.0 | 9.2 | <1 |